Isomers, calculated (gas phase, 298.15 K)

C11H12BrF3N2O2S (±1.3 kJ/mol)

isomer: ΔH relative to the lowest isomer listed (kJ/mol)
NC[C@H]1c2c(Br)ccc(C(F)(F)F)c2C[C@H]1S(N)(=O)=O: 1
NC[C@H]1c2c(Br)ccc(C(F)(F)F)c2C[C@@H]1S(N)(=O)=O: 0

C8H19N3O (±0.9 kJ/mol)

CCO[C@]1(NN)CCC[C@@H](N)C1: 0
CCO[C@]1(NN)CCC[C@H](N)C1: 13

C11H14N2O5S2 (±1.3 kJ/mol)

O=[N+]([O-])[C@]1(SCC[C@@H]2OCCCS2)Cc2ocnc2O1: 0
O=[N+]([O-])[C@]1(SCC[C@H]2OCCCS2)Cc2ocnc2O1: 2

C7H12OS (±1.7 kJ/mol)

CC/C=C/C(=O)CSC: 4
CCCC(=O)/C=C/CS: 0

C5H6ClNO3 (±0.8 kJ/mol)

CC(=O)O/C=N/C(=O)CCl: 1
CC(=O)O/C=N\C(=O)CCl: 0

C14H10N2 (±3 kJ/mol)

C=Cc1ncccc1-c1ccc(C#N)cc1: 7
C#CCc1ccc(-c2ccc(C#N)cc2)[nH]1: 117
N#Cc1ccc(/C=C/c2ccncc2)cc1: 0
N#Cc1cccc(/C=C/c2ccncc2)c1: 1
C=Cc1cccnc1-c1ccc(C#N)cc1: 4